Calculated bonds broken and formed (isolated molecules, 298.15 K, bond dissociation enthalpies in kcal/mol, ±0.6 kcal/mol)

C=Cc1ccc([N+](=O)[O-])nn1 + F -> C=CF + O=[N+]([O-])c1cccnn1
Broken: C-C in C=Cc1ccc([N+](=O)[O-])nn1 115.6, F-H in F 136.3
Formed: C-F in C=CF 124.1, C-H in O=[N+]([O-])c1cccnn1 110.5
ΔH = 251.9 - 234.6 = 17.3 kcal/mol

CC(C)(C)c1ccc2ccc(CN)cc2n1 + ClCl -> Cl + CC(C)(C)c1ccc2ccc(C(N)Cl)cc2n1
Broken: H-C in CC(C)(C)c1ccc2ccc(CN)cc2n1 78.6, Cl-Cl in ClCl 57.8
Formed: H-Cl in Cl 103.0, C-Cl in CC(C)(C)c1ccc2ccc(C(N)Cl)cc2n1 67.4
ΔH = 136.4 - 170.4 = -34.0 kcal/mol